Conformers, calculated (gas phase, atoms numbered as in the SMILES, hydrogens last, from a machine-learned potential, ±0.4 kJ/mol)

COC[C@H]1COC(=O)[C@@H]1C(=O)OC:

| conformer | shape | relative energy (kJ/mol) |
| --- | --- | --- |
| 1 | C1-O2-C3-C4 -179°; O2-C3-C4-C5 -61°; C7-C9-C10-O11 -94°; C9-C10-O12-C13 -175° | 0.0 |
| 2 | C1-O2-C3-C4 179°; O2-C3-C4-C5 58°; C7-C9-C10-O11 -92°; C9-C10-O12-C13 -175° | 3.0 |
| 3 | C1-O2-C3-C4 -175°; O2-C3-C4-C5 -58°; C7-C9-C10-O11 121°; C9-C10-O12-C13 177° | 5.0 |

COC[C@H]1COC(=O)[C@@H]1C(C)C:

| conformer | shape | relative energy (kJ/mol) |
| --- | --- | --- |
| 1 | C1-O2-C3-C4 -177°; O2-C3-C4-C5 65°; C7-C9-C10-C11 172° | 0.0 |
| 2 | C1-O2-C3-C4 180°; O2-C3-C4-C5 56°; C7-C9-C10-C11 171° | 1.2 |
| 3 | C1-O2-C3-C4 179°; O2-C3-C4-C5 -66°; C7-C9-C10-C11 170° | 1.7 |
| 4 | C1-O2-C3-C4 -177°; O2-C3-C4-C5 64°; C7-C9-C10-C11 -56° | 2.4 |
| 5 | C1-O2-C3-C4 -180°; O2-C3-C4-C5 58°; C7-C9-C10-C11 73° | 4.4 |

COC[C@H]1COC(=O)[C@H]1C(F)(F)F:

| conformer | shape | relative energy (kJ/mol) |
| --- | --- | --- |
| 1 | C1-O2-C3-C4 180°; O2-C3-C4-C5 64°; C7-C9-C10-F11 171° | 0.0 |
| 2 | C1-O2-C3-C4 -180°; O2-C3-C4-C5 60°; C7-C9-C10-F11 -179° | 1.7 |
| 3 | C1-O2-C3-C4 -173°; O2-C3-C4-C5 -51°; C7-C9-C10-F11 173° | 4.7 |
| 4 | C1-O2-C3-C4 174°; O2-C3-C4-C5 171°; C7-C9-C10-F11 -58° | 5.1 |
| 5 | C1-O2-C3-C4 83°; O2-C3-C4-C5 57°; C7-C9-C10-F11 62° | 9.5 |

COC[C@H]1COC(=O)[C@@H]1C(F)(F)F:

| conformer | shape | relative energy (kJ/mol) |
| --- | --- | --- |
| 1 | C1-O2-C3-C4 -178°; O2-C3-C4-C5 -64°; C7-C9-C10-F11 66° | 0.0 |
| 2 | C1-O2-C3-C4 -180°; O2-C3-C4-C5 -59°; C7-C9-C10-F11 61° | 2.8 |
| 3 | C1-O2-C3-C4 -177°; O2-C3-C4-C5 64°; C7-C9-C10-F11 62° | 3.0 |
| 4 | C1-O2-C3-C4 179°; O2-C3-C4-C5 57°; C7-C9-C10-F11 67° | 3.2 |
| 5 | C1-O2-C3-C4 178°; O2-C3-C4-C5 -175°; C7-C9-C10-F11 -58° | 3.2 |

COC[C@H]1COC(=O)[C@@H]1C(F)F:

| conformer | shape | relative energy (kJ/mol) |
| --- | --- | --- |
| 1 | C1-O2-C3-C4 -176°; O2-C3-C4-C5 -62°; C7-C9-C10-F11 -70° | 0.0 |
| 2 | C1-O2-C3-C4 178°; O2-C3-C4-C5 57°; C7-C9-C10-F11 -69° | 2.7 |
| 3 | C1-O2-C3-C4 179°; O2-C3-C4-C5 -59°; C7-C9-C10-F11 -65° | 3.2 |
| 4 | C1-O2-C3-C4 178°; O2-C3-C4-C5 -175°; C7-C9-C10-F11 -64° | 5.1 |
| 5 | C1-O2-C3-C4 80°; O2-C3-C4-C5 55°; C7-C9-C10-F11 -68° | 7.9 |

COC[C@H]1COC(=O)[C@H]1C1CCC1:

| conformer | shape | relative energy (kJ/mol) |
| --- | --- | --- |
| 1 | C1-O2-C3-C4 -178°; O2-C3-C4-C5 65°; C7-C9-C10-C11 -176° | 0.0 |
| 2 | C1-O2-C3-C4 -180°; O2-C3-C4-C5 63°; C7-C9-C10-C11 -61° | 2.7 |
| 3 | C1-O2-C3-C4 -180°; O2-C3-C4-C5 179°; C7-C9-C10-C11 -61° | 2.8 |
| 4 | C1-O2-C3-C4 -179°; O2-C3-C4-C5 -54°; C7-C9-C10-C11 42° | 4.7 |
| 5 | C1-O2-C3-C4 176°; O2-C3-C4-C5 171°; C7-C9-C10-C11 -73° | 8.5 |